# Reaction enthalpies from bond strengths, calculated (gas phase, 298.15 K, bond dissociation enthalpies in kJ/mol, ±2 kJ/mol)

C1CC1CSCC1CC1 + chlorine, ClCl → ClC1CC1CSCC1CC1 + hydrogen chloride, Cl: ΔH -120 kJ/mol
  broken: C-H in C1CC1CSCC1CC1 455, Cl-Cl in chlorine, ClCl 242
  formed: C-Cl in ClC1CC1CSCC1CC1 386, H-Cl in hydrogen chloride, Cl 431

COC(=O)c1nc(C2CC2)co1 + water, O → hydroxycyclopropane, OC1CC1 + COC(=O)c1ncco1: ΔH 74 kJ/mol
  broken: C-C in COC(=O)c1nc(C2CC2)co1 507, O-H in water, O 496
  formed: C-O in hydroxycyclopropane, OC1CC1 430, C-H in COC(=O)c1ncco1 499

CC(=O)C1COC(O)C1 + water, O → O=C(O)C1COC(O)C1 + methane, C: ΔH -44 kJ/mol
  broken: C-C in CC(=O)C1COC(O)C1 357, O-H in water, O 496
  formed: C-O in O=C(O)C1COC(O)C1 459, C-H in methane, C 438

O=C(C[SiH3])CC1CO1 + bromine, BrBr → O=C(Br)C[SiH3] + BrCC1CO1: ΔH -44 kJ/mol
  broken: C-C in O=C(C[SiH3])CC1CO1 339, Br-Br in bromine, BrBr 192
  formed: C-Br in O=C(Br)C[SiH3] 290, C-Br in BrCC1CO1 285